Calculated reaction enthalpies from bond strengths (gas phase, 298.15 K, bond dissociation enthalpies in kJ/mol, ±1.8 kJ/mol):

O=CC=CS + C → CC=O + C=CS: ΔH 35 kJ/mol
  broken: C-C in O=CC=CS 415, C-H in C 438
  formed: C-C in CC=O 353, C-H in C=CS 465

COCC(F)Br + Cl → COC(Cl)C(F)Br + [H][H]: ΔH 55 kJ/mol
  broken: C-H in COCC(F)Br 390, Cl-H in Cl 431
  formed: C-Cl in COC(Cl)C(F)Br 331, H-H in [H][H] 435